Electron affinities of radicals, computed (gas phase, 298.15 K, from a machine-learned potential, ±0.03 eV)

| radical | anion | electron affinity (eV) |
| --- | --- | --- |
| CC(C)(C)c1cc([NH])ccn1 | CC(C)(C)c1cc([NH-])ccn1 | 2.266 |
| [O]CC(CCC(=O)O)c1ccccc1 | O=C(O)CCC(C[O-])c1ccccc1 | 2.372 |
| O=C(O)[CH]CC(CO)c1ccccc1 | O=C(O)[CH-]CC(CO)c1ccccc1 | 2.429 |
| [CH2]C(=O)Oc1ccc2cc(C#N)oc2c1 | [CH2-]C(=O)Oc1ccc2cc(C#N)oc2c1 | 2.572 |
| [O]C(=O)CCC(CO)c1ccccc1 | O=C([O-])CCC(CO)c1ccccc1 | 3.607 |